# Bond dissociation enthalpy by substituent, computed (isolated molecules, 298.15 K, machine-learned potential, ±0.6 kcal/mol)

substituent,molecule,product,bond dissociation enthalpy (kcal/mol)
trimethylsilyl,COC(=O)CC(CO)[Si](C)(C)C,COC(=O)[CH]C(CO)[Si](C)(C)C + [H],91.1
allyl,C=CCC(CO)CC(=O)OC,C=CCC([CH]C(=O)OC)CO + [H],94.0
2-thienyl,COC(=O)CC(CO)c1cccs1,COC(=O)[CH]C(CO)c1cccs1 + [H],95.3
carboxymethyl,COC(=O)CC(CO)CC(=O)O,COC(=O)[CH]C(CO)CC(=O)O + [H],95.9
fluoro,COC(=O)CC(F)CO,COC(=O)[CH]C(F)CO + [H],96.5